**Calculated conformers of C=C(C)c1cc([N+](=O)[O-])n[nH]1 (gas phase, atoms numbered as in the SMILES, hydrogens last, machine-learned potential, ±0.1 kcal/mol)**

| conformer | shape | relative energy (kcal/mol) |
| --- | --- | --- |
| 1 | C1-C2-C4-C5 -173°; C5-C6-N7-O8 0° | 0.00 |
| 2 | C1-C2-C4-C5 0°; C5-C6-N7-O8 -180° | 0.38 |